Reaction thermochemistry, calculated (gas phase, 298.15 K, machine-learned potential, ±0.8 kcal/mol)

reaction,type,heat of reaction (kcal/mol),ΔG (kcal/mol)
O=[N+]([O-])c1ccc(CSSCc2cccs2)cc1 + [H][H] (hydrogen) -> O=[N+]([O-])c1ccc(CS)cc1 + SCc1cccs1,cleavage of the disulfide with hydrogen,-0.1,-6.0
O=[N+]([O-])c1ccc(CSSCc2cccs2)cc1 + O[N+](=O)[O-] (nitric acid) -> O=[N+]([O-])c1ccc(CSSCc2ccc([N+](=O)[O-])s2)cc1 + O (water),nitration of the aromatic ring with nitric acid,-25.7,-23.7
O=[N+]([O-])c1ccc(CSSCc2cccs2)cc1 + ClCl (chlorine) -> O=[N+]([O-])c1ccc(CSSC(Cl)c2cccs2)cc1 + Cl (hydrogen chloride),chlorination of a saturated carbon,-26.3,-25.3
O=[N+]([O-])c1ccc(CSSCc2cccs2)cc1 + ClCl (chlorine) -> O=[N+]([O-])c1ccc(CSSCc2sccc2Cl)cc1 + Cl (hydrogen chloride),chlorination of the aromatic ring,-28.4,-27.1
Fc1ccnc(S)c1 + O[N+](=O)[O-] (nitric acid) -> O=[N+]([O-])c1c(F)ccnc1S + O (water),nitration of the aromatic ring with nitric acid,-18.0,-17.1
Fc1ccnc(S)c1 + ClCl (chlorine) -> Fc1cc(S)ncc1Cl + Cl (hydrogen chloride),chlorination of the aromatic ring,-25.4,-24.9
Fc1ccnc(S)c1 + O[N+](=O)[O-] (nitric acid) -> O=[N+]([O-])c1cc(F)cc(S)n1 + O (water),nitration of the aromatic ring with nitric acid,-26.9,-25.6
Fc1ccnc(S)c1 + ClCl (chlorine) -> Fc1cc(S)nc(Cl)c1 + Cl (hydrogen chloride),chlorination of the aromatic ring,-29.7,-29.2
FC(F)(F)Oc1ccc(Oc2ccccc2)cc1 + ClCl (chlorine) -> FC(F)(F)Oc1ccc(Oc2ccccc2)cc1Cl + Cl (hydrogen chloride),chlorination of the aromatic ring,-26.6,-25.9
FC(F)(F)Oc1ccc(Oc2ccccc2)cc1 + ClCl (chlorine) -> FC(F)(F)Oc1ccc(Oc2ccccc2)c(Cl)c1 + Cl (hydrogen chloride),chlorination of the aromatic ring,-27.0,-26.1
FC(F)(F)Oc1ccc(Oc2ccccc2)cc1 + O[N+](=O)[O-] (nitric acid) -> O=[N+]([O-])c1ccc(Oc2ccc(OC(F)(F)F)cc2)cc1 + O (water),nitration of the aromatic ring with nitric acid,-30.5,-28.8
FC(F)(F)Oc1ccc(Oc2ccccc2)cc1 + O[N+](=O)[O-] (nitric acid) -> O=[N+]([O-])c1cc(Oc2ccccc2)ccc1OC(F)(F)F + O (water),nitration of the aromatic ring with nitric acid,-22.8,-21.1
CCNC(=O)CON=O + C (methane) -> CCNC(C)=O + CON=O (methyl nitrite),exchange of groups with methane,4.6,1.1
CCNC(=O)CON=O + ClCl (chlorine) -> CCNC(=O)C(Cl)ON=O + Cl (hydrogen chloride),chlorination of a saturated carbon,-26.8,-26.5
CCNC(=O)CON=O + O (water) -> CCN (ethylamine) + O=NOCC(=O)O,hydrolysis of the C(=O)-N bond,9.8,8.4
CCNC(=O)CON=O + ClCl (chlorine) -> O=NOCC(=O)NCCCl + Cl (hydrogen chloride),chlorination of a saturated carbon,-28.8,-28.0